## Conformers, calculated (gas phase, atoms numbered as in the SMILES, hydrogens last, machine-learned potential, ±0.004 eV)

### CO[C@](O)(CCC(=O)O)C(C)(C)C

conformer,shape,relative energy (eV)
1,C1-O2-C3-O4 57°; O2-C3-O4-H17 66°; O2-C3-C5-C6 -44°; C3-C5-C6-C7 -113°; C5-C6-C7-O8 -1°,0.000
2,C1-O2-C3-O4 59°; O2-C3-O4-H17 60°; O2-C3-C5-C6 -53°; C3-C5-C6-C7 157°; C5-C6-C7-O8 -93°,0.024
3,C1-O2-C3-O4 60°; O2-C3-O4-H17 60°; O2-C3-C5-C6 177°; C3-C5-C6-C7 -161°; C5-C6-C7-O8 3°,0.044
4,C1-O2-C3-O4 40°; O2-C3-O4-H17 66°; O2-C3-C5-C6 -61°; C3-C5-C6-C7 60°; C5-C6-C7-O8 -127°,0.078
5,C1-O2-C3-O4 -50°; O2-C3-O4-H17 89°; O2-C3-C5-C6 57°; C3-C5-C6-C7 178°; C5-C6-C7-O8 1°,0.108

### CO[C@](O)(CCC(=O)O)[C@@H]1CO1

conformer,shape,relative energy (eV)
1,C1-O2-C3-O4 -57°; O2-C3-O4-H16 162°; O2-C3-C5-C6 54°; C3-C5-C6-C7 -83°; C5-C6-C7-O8 -39°; hydrogen bond O4-H···O12 2.15 Å,0.000
2,C1-O2-C3-O4 62°; O2-C3-O4-H16 131°; O2-C3-C5-C6 -176°; C3-C5-C6-C7 180°; C5-C6-C7-O8 -1°; hydrogen bond O4-H···O12 1.99 Å,0.023
3,C1-O2-C3-O4 -46°; O2-C3-O4-H16 -51°; O2-C3-C5-C6 81°; C3-C5-C6-C7 -49°; C5-C6-C7-O8 92°; hydrogen bond O4-H···O8 2.02 Å,0.026
4,C1-O2-C3-O4 -59°; O2-C3-O4-H16 -77°; O2-C3-C5-C6 171°; C3-C5-C6-C7 -73°; C5-C6-C7-O8 161°,0.035
5,C1-O2-C3-O4 -55°; O2-C3-O4-H16 161°; O2-C3-C5-C6 61°; C3-C5-C6-C7 -101°; C5-C6-C7-O8 -128°; hydrogen bond O4-H···O12 2.15 Å; hydrogen bond O9-H···O2 1.76 Å,0.054

### CO[C@](O)(CCC(=O)O)OC(F)(F)F

conformer,shape,relative energy (eV)
1,C1-O2-C3-O4 -48°; O2-C3-O4-H18 -139°; O2-C3-C5-C6 65°; C3-C5-C6-C7 83°; C5-C6-C7-O8 -12°; hydrogen bond O4-H···O8 1.88 Å,0.000
2,C1-O2-C3-O4 169°; O2-C3-O4-H18 39°; O2-C3-C5-C6 174°; C3-C5-C6-C7 -179°; C5-C6-C7-O8 0°,0.061
3,C1-O2-C3-O4 60°; O2-C3-O4-H18 -157°; O2-C3-C5-C6 -154°; C3-C5-C6-C7 -71°; C5-C6-C7-O8 9°; hydrogen bond O4-H···O8 1.79 Å,0.125
4,C1-O2-C3-O4 -179°; O2-C3-O4-H18 30°; O2-C3-C5-C6 173°; C3-C5-C6-C7 -180°; C5-C6-C7-O8 -91°,0.141
5,C1-O2-C3-O4 64°; O2-C3-O4-H18 55°; O2-C3-C5-C6 -167°; C3-C5-C6-C7 85°; C5-C6-C7-O8 34°,0.165